Deprotonation enthalpies of CCCC(O)CNC(C)=O, calculated (isolated molecules, 298.15 K, ±2 kJ/mol)

| ion formed | atom | deprotonation enthalpy (kJ/mol) |
| --- | --- | --- |
| CCCC(O)C[N-]C(C)=O | N | 1464.4 |
| CCCC([O-])CNC(C)=O | O | 1503.7 |
| [CH2-]C(=O)NCC(O)CCC | C | 1528.4 |